# Bond strengths, calculated (gas phase, 298.15 K, from a machine-learned potential, ±0.02 eV)

## CON1CCN(c2ccccc2)CC1

bond,radicals formed,bond dissociation enthalpy (eV)
C-H,CON1CCN(c2cc[c]cc2)CC1 + [H] (hydrogen atom),4.921
C-H,CON1CCN(c2c[c]ccc2)CC1 + [H] (hydrogen atom),4.863
C-H,CON1CCN(c2[c]cccc2)CC1 + [H] (hydrogen atom),4.826
C-H,[CH2]ON1CCN(c2ccccc2)CC1 + [H] (hydrogen atom),4.186
C-H,CON1[CH]CN(c2ccccc2)CC1 + [H] (hydrogen atom),4.177
C-N,CON1CC[N]CC1 + [c]1ccccc1 (phenyl radical),4.133
C-H,CON1C[CH]N(c2ccccc2)CC1 + [H] (hydrogen atom),3.957
N-O,C[O] (methoxy radical) + c1ccc(N2CC[N]CC2)cc1,2.420
C-O,[CH3] (methyl radical) + [O]N1CCN(c2ccccc2)CC1,2.374

## N#Cc1ccccc1 (benzonitrile)

bond,radicals formed,bond dissociation enthalpy (eV)
C-C,[C]#N + [c]1ccccc1 (phenyl radical),5.795
C-H,N#Cc1[c]cccc1 + [H] (hydrogen atom),4.966
C-H,N#Cc1c[c]ccc1 + [H] (hydrogen atom),4.917
C-H,N#Cc1cc[c]cc1 + [H] (hydrogen atom),4.907

## C#Cc1ccc(N)cn1

bond,radicals formed,bond dissociation enthalpy (eV)
C-C,[C]#C + Nc1cc[c]nc1,5.838
C-H,[C]#Cc1ccc(N)cn1 + [H] (hydrogen atom),5.623
C-H,C#Cc1[c]cc(N)cn1 + [H] (hydrogen atom),4.920
C-H,C#Cc1c[c]c(N)cn1 + [H] (hydrogen atom),4.894
C-H,C#Cc1ccc(N)[c]n1 + [H] (hydrogen atom),4.610
C-N,C#Cc1cc[c]cn1 + [NH2] (amino radical),4.561
N-H,C#Cc1ccc([NH])cn1 + [H] (hydrogen atom),3.921

## CN(C)CNC(=O)NCCN

bond,radicals formed,bond dissociation enthalpy (eV)
N-H,CN(C)CNC(=O)[N]CCN + [H] (hydrogen atom),4.529
N-H,CN(C)C[N]C(=O)NCCN + [H] (hydrogen atom),4.528
N-H,CN(C)CNC(=O)NCC[NH] + [H] (hydrogen atom),4.349
C-N,CN(C)C[NH] + NCCN[C]=O,4.133
C-N,CN(C)CN[C]=O + [NH]CCN,4.121
C-H,[CH2]N(C)CNC(=O)NCCN + [H] (hydrogen atom),4.069
C-N,CN(C)CNC([NH])=O + [CH2]CN,4.063
C-H,CN(C)CNC(=O)NC[CH]N + [H] (hydrogen atom),4.047
C-H,CN(C)[CH]NC(=O)NCCN + [H] (hydrogen atom),4.027
C-H,CN(C)CNC(=O)N[CH]CN + [H] (hydrogen atom),4.004
C-N,[CH2]CNC(=O)NCN(C)C + [NH2] (amino radical),3.784
C-N,[CH2]N(C)C + [NH]C(=O)NCCN,3.732
C-N,[CH3] (methyl radical) + C[N]CNC(=O)NCCN,3.507
C-C,[CH2]NC(=O)NCN(C)C + [CH2]N,3.345
C-N,C[N]C + [CH2]NC(=O)NCCN,3.342

## O=C(NCS)c1cccc(S)c1

bond,radicals formed,bond dissociation enthalpy (eV)
C-H,O=C(NCS)c1cc[c]c(S)c1 + [H] (hydrogen atom),4.914
C-H,O=C(NCS)c1c[c]cc(S)c1 + [H] (hydrogen atom),4.899
C-H,O=C(NCS)c1[c]ccc(S)c1 + [H] (hydrogen atom),4.846
C-H,O=C(NCS)c1[c]c(S)ccc1 + [H] (hydrogen atom),4.843
N-H,O=C([N]CS)c1cccc(S)c1 + [H] (hydrogen atom),4.599
C-C,O=[C]NCS + Sc1c[c]ccc1,4.442
C-N,O=[C]c1cccc(S)c1 + [NH]CS,4.189
C-H,O=C(N[CH]S)c1cccc(S)c1 + [H] (hydrogen atom),3.998
C-N,[NH]C(=O)c1cccc(S)c1 + [CH2]S,3.874
S-H,O=C(NC[S])c1cccc(S)c1 + [H] (hydrogen atom),3.840
C-S,O=C(NCS)c1c[c]ccc1 + [SH] (sulfanyl radical),3.812
S-H,O=C(NCS)c1cccc([S])c1 + [H] (hydrogen atom),3.507
C-S,[CH2]NC(=O)c1cccc(S)c1 + [SH] (sulfanyl radical),2.983

## O=[N+]([O-])c1ncc(S)cn1

bond,radicals formed,bond dissociation enthalpy (eV)
C-H,O=[N+]([O-])c1n[c]c(S)cn1 + [H] (hydrogen atom),4.699
C-S,O=[N+]([O-])c1nc[c]cn1 + [SH] (sulfanyl radical),3.888
S-H,O=[N+]([O-])c1ncc([S])cn1 + [H] (hydrogen atom),3.560
C-N,O=[N+][O-] + Sc1cn[c]nc1,2.779